Calculated reaction enthalpies from bond strengths (gas phase, 298.15 K, bond dissociation enthalpies in kJ/mol, machine-learned potential, ±2 kJ/mol)

C#Cc1ccnc(S)n1 + hydrogen peroxide (OO) → Oc1ccnc(S)n1 + hydroxyacetylene (C#CO): ΔH -237.2 kJ/mol
  broken: C-C in C#Cc1ccnc(S)n1 553.4, O-O in hydrogen peroxide (OO) 209.5
  formed: C-O in Oc1ccnc(S)n1 487.8, C-O in hydroxyacetylene (C#CO) 512.3

C#Cc1nccc(C(C)C)n1 + chloromethane (CCl) → propyne (C#CC) + CC(C)c1ccnc(Cl)n1: ΔH -13.9 kJ/mol
  broken: C-C in C#Cc1nccc(C(C)C)n1 555.4, C-Cl in chloromethane (CCl) 349.7
  formed: C-C in propyne (C#CC) 528.0, C-Cl in CC(C)c1ccnc(Cl)n1 391.0